**Effects of one substituent, calculated (isolated molecules, 298.15 K, ±0.02 eV)**

Bond dissociation enthalpy

| substituent | molecule | product | bond dissociation enthalpy (eV) |
| --- | --- | --- | --- |
| dimethylamino | CCC(O)CN(C)C | CCC(O)[CH]N(C)C + [H] | 4.084 |
| acetyl | CCC(O)CC(C)=O | CCC(O)[CH]C(C)=O + [H] | 4.086 |
| acetamido | CCC(O)CNC(C)=O | CCC(O)[CH]NC(C)=O + [H] | 4.090 |
| mercapto | CCC(O)CS | CCC(O)[CH]S + [H] | 4.139 |
| methylthio | CCC(O)CSC | CCC(O)[CH]SC + [H] | 4.141 |
| methoxy | CCC(O)COC | CCC(O)[CH]OC + [H] | 4.182 |
| carboxy | CCC(O)CC(=O)O | CCC(O)[CH]C(=O)O + [H] | 4.185 |
| isopropyl | CCC(O)CC(C)C | CCC(O)[CH]C(C)C + [H] | 4.324 |
| ethyl | CCCC(O)CC | CC[CH]C(O)CC + [H] | 4.335 |
| bromo | CCC(O)CBr | CCC(O)[CH]Br + [H] | 4.366 |
| aminomethyl | CCC(O)CCN | CCC(O)[CH]CN + [H] | 4.381 |
| H | CCC(C)O | [CH2]C(O)CC + [H] | 4.428 |

| substituent | molecule | product | bond dissociation enthalpy (eV) |
| --- | --- | --- | --- |
| tert-butyl | C=CCCC(C)C(C)(C)C | [CH2]C=C + [CH2]C(C)C(C)(C)C | 3.173 |
| bromo | C=CCCC(C)Br | [CH2]C=C + [CH2]C(C)Br | 3.187 |
| dimethylphosphoryl | C=CCCC(C)P(C)(C)=O | [CH2]C=C + [CH2]C(C)P(C)(C)=O | 3.196 |
| isopropyl | C=CCCC(C)C(C)C | [CH2]C=C + [CH2]C(C)C(C)C | 3.208 |
| methylsulfonyl | C=CCCC(C)S(C)(=O)=O | [CH2]C=C + [CH2]C(C)S(C)(=O)=O | 3.213 |
| ethyl | C=CCCC(C)CC | [CH2]C=C + [CH2]C(C)CC | 3.218 |
| cyclopropyl | C=CCCC(C)C1CC1 | [CH2]C=C + [CH2]C(C)C1CC1 | 3.238 |
| acetamido | C=CCCC(C)NC(C)=O | [CH2]C=C + [CH2]C(C)NC(C)=O | 3.255 |
| methoxycarbonyl | C=CCCC(C)C(=O)OC | [CH2]C=C + [CH2]C(C)C(=O)OC | 3.282 |
| phenyl | C=CCCC(C)c1ccccc1 | [CH2]C=C + [CH2]C(C)c1ccccc1 | 3.285 |
| carbamoyl | C=CCCC(C)C(N)=O | [CH2]C=C + [CH2]C(C)C(N)=O | 3.323 |
| cyano | C=CCCC(C)C#N | [CH2]C=C + [CH2]C(C)C#N | 3.346 |

Proton affinity

| substituent | molecule | product | proton affinity (eV) |
| --- | --- | --- | --- |
| chloro | CC(=O)NC(N)C(=O)NCCl | CC(=O)NC([NH3+])C(=O)NCCl | 9.309 |
| mercapto | CC(=O)NC(N)C(=O)NCS | CC(=O)NC([NH3+])C(=O)NCS | 9.395 |
| H | CNC(=O)C(N)NC(C)=O | CNC(=O)C([NH3+])NC(C)=O | 9.560 |
| methylthio | CSCNC(=O)C(N)NC(C)=O | CSCNC(=O)C([NH3+])NC(C)=O | 9.576 |
| methoxy | COCNC(=O)C(N)NC(C)=O | COCNC(=O)C([NH3+])NC(C)=O | 9.626 |
| formyl | CC(=O)NC(N)C(=O)NCC=O | CC(=O)NC([NH3+])C(=O)NCC=O | 9.659 |
| acetyl | CC(=O)CNC(=O)C(N)NC(C)=O | CC(=O)CNC(=O)C([NH3+])NC(C)=O | 9.678 |
| methoxycarbonyl | COC(=O)CNC(=O)C(N)NC(C)=O | COC(=O)CNC(=O)C([NH3+])NC(C)=O | 9.692 |
| amino | CC(=O)NC(N)C(=O)NCN | CC(=O)NC([NH3+])C(=O)NCN | 9.738 |
| hydroxymethyl | CC(=O)NC(N)C(=O)NCCO | CC(=O)NC([NH3+])C(=O)NCCO | 9.760 |
| aminomethyl | CC(=O)NC(N)C(=O)NCCN | CC(=O)NC([NH3+])C(=O)NCCN | 9.882 |
| benzyl | CC(=O)NC(N)C(=O)NCCc1ccccc1 | CC(=O)NC([NH3+])C(=O)NCCc1ccccc1 | 9.884 |